**Calculated enthalpies of isomers (isolated molecules, 298.15 K)**

C11H15N3S2 (±3 kJ/mol):

isomer,relative enthalpy (kJ/mol)
C(=C\[C@@H]1C[C@@H]2CCCC[C@@H]2S1)/c1nnns1,19
c1cc(/N=N/[C@@H]2CC[C@H]3CSC[C@@H]3C2)sn1,0

C12H13NO3 (±1.1 kJ/mol):

isomer,relative enthalpy (kJ/mol)
O=C1NC(=O)[C@@H](C2CCC2)[C@H]1c1ccco1,1
O=C1NC(=O)[C@@H](C2CCC2)[C@@H]1c1ccco1,0

C9H14O3S (±1 kJ/mol):

isomer,relative enthalpy (kJ/mol)
C=CCC(=C)CO/C=C\S(C)(=O)=O,10
C=CCC(=C)CO/C=C/S(C)(=O)=O,0

C16H23NO (±1.2 kJ/mol):

isomer,relative enthalpy (kJ/mol)
c1ccc(O[C@@H]2CC[C@@H]3CCCCC[C@@H]3N2)cc1,24
c1ccc(O[C@@H]2CC[C@H]3CCCCC[C@H]3N2)cc1,19
c1ccc(O[C@@H]2CC[C@H]3CCCCC[C@@H]3N2)cc1,11
c1ccc(O[C@@H]2CC[C@@H]3CCCCC[C@H]3N2)cc1,0

C12H11F3O2S (±1.2 kJ/mol):

isomer,relative enthalpy (kJ/mol)
C[S@@](=O)[C@@H](C=O)/C=C\c1ccc(C(F)(F)F)cc1,7
C[S@@](=O)[C@H](C=O)/C=C\c1ccc(C(F)(F)F)cc1,6
C[S@@](=O)[C@@H](C=O)/C=C/c1ccc(C(F)(F)F)cc1,0
C[S@@](=O)[C@H](C=O)/C=C/c1ccc(C(F)(F)F)cc1,0

C11H11NO (±2 kJ/mol):

isomer,relative enthalpy (kJ/mol)
C#CC(=N)Cc1ccc(OC)cc1,170
C#CCCC(=N)Oc1ccccc1,128
CC(=O)C#CCc1ccc(N)cc1,82
C=CC(=C=O)Cc1ccc(N)cc1,43
Cc1ccc(CC#CC(N)=O)cc1,31
Cc1ccc(C#CCC(N)=O)cc1,0

C8H11N3O2S (±1 kJ/mol):

isomer,relative enthalpy (kJ/mol)
CN[C@@H]1C[C@@H](C(=O)OC)c2nnsc21,6
CN[C@@H]1C[C@H](C(=O)OC)c2nnsc21,0

C12H21N5O5 (±1.3 kJ/mol):

isomer,relative enthalpy (kJ/mol)
CC(C)(C)N1CC[C@@H](N[C@H](O)Cc2noc([N+](=O)[O-])n2)OC1,1
CC(C)(C)N1CC[C@@H](N[C@@H](O)Cc2noc([N+](=O)[O-])n2)OC1,0